Computed conformers (gas phase, atoms numbered as in the SMILES, hydrogens last, machine-learned potential, ±0.1 kcal/mol)

CC(=O)N[C@H]1C[C@H]1C(F)F

| conformer | shape | ΔE (kcal/mol) |
| --- | --- | --- |
| 1 | C1-C2-N4-C5 178°; C2-N4-C5-C6 -135°; C6-C7-C8-F9 -92° | 0.00 |
| 2 | C1-C2-N4-C5 175°; C2-N4-C5-C6 -133°; C6-C7-C8-F9 27° | 0.01 |
| 3 | C1-C2-N4-C5 -177°; C2-N4-C5-C6 -137°; C6-C7-C8-F9 -93° | 0.18 |
| 4 | C1-C2-N4-C5 171°; C2-N4-C5-C6 77°; C6-C7-C8-F9 141° | 0.27 |
| 5 | C1-C2-N4-C5 10°; C2-N4-C5-C6 -162°; C6-C7-C8-F9 161° | 1.59 |

NCCc1cccc(O)c1

| conformer | shape | ΔE (kcal/mol) |
| --- | --- | --- |
| 1 | H11-N1-C2-C3 -178°; N1-C2-C3-C4 -63°; C2-C3-C4-C5 -81°; C7-C8-O9-H20 -180° | 0.00 |
| 2 | H11-N1-C2-C3 180°; N1-C2-C3-C4 64°; C2-C3-C4-C5 -99°; C7-C8-O9-H20 -1° | 0.17 |
| 3 | H11-N1-C2-C3 -61°; N1-C2-C3-C4 -60°; C2-C3-C4-C5 105°; C7-C8-O9-H20 -180° | 0.49 |
| 4 | H11-N1-C2-C3 -179°; N1-C2-C3-C4 179°; C2-C3-C4-C5 -90°; C7-C8-O9-H20 -1° | 1.02 |
| 5 | H11-N1-C2-C3 -65°; N1-C2-C3-C4 -178°; C2-C3-C4-C5 -89°; C7-C8-O9-H20 -180° | 1.03 |

C=CC[C@H](F)CN(C)C

| conformer | shape | ΔE (kcal/mol) |
| --- | --- | --- |
| 1 | C1-C2-C3-C4 -111°; C2-C3-C4-F5 -170°; C3-C4-C6-N7 45°; C4-C6-N7-C8 74° | 0.00 |
| 2 | C1-C2-C3-C4 -120°; C2-C3-C4-F5 -63°; C3-C4-C6-N7 -60°; C4-C6-N7-C8 -69° | 0.32 |
| 3 | C1-C2-C3-C4 -120°; C2-C3-C4-F5 -61°; C3-C4-C6-N7 44°; C4-C6-N7-C8 -167° | 0.43 |
| 4 | C1-C2-C3-C4 122°; C2-C3-C4-F5 67°; C3-C4-C6-N7 -158°; C4-C6-N7-C8 -69° | 0.59 |
| 5 | C1-C2-C3-C4 -123°; C2-C3-C4-F5 -57°; C3-C4-C6-N7 -161°; C4-C6-N7-C8 -69° | 0.66 |

C/N=C(/CCC#N)OC

| conformer | shape | ΔE (kcal/mol) |
| --- | --- | --- |
| 1 | N2-C3-C4-C5 0°; C3-C4-C5-C6 -179°; N2-C3-O8-C9 180° | 0.00 |
| 2 | N2-C3-C4-C5 11°; C3-C4-C5-C6 71°; N2-C3-O8-C9 -177° | 1.07 |
| 3 | N2-C3-C4-C5 69°; C3-C4-C5-C6 66°; N2-C3-O8-C9 -175° | 1.92 |
| 4 | N2-C3-C4-C5 -96°; C3-C4-C5-C6 -176°; N2-C3-O8-C9 -165° | 2.45 |

O=[N+]([O-])CC[C@H](O)Br

| conformer | shape | ΔE (kcal/mol) |
| --- | --- | --- |
| 1 | O1-N2-C4-C5 -81°; N2-C4-C5-C6 -67°; C4-C5-C6-O7 -63°; C5-C6-O7-H14 171° | 0.00 |
| 2 | O1-N2-C4-C5 -93°; N2-C4-C5-C6 -178°; C4-C5-C6-O7 56°; C5-C6-O7-H14 177° | 0.45 |
| 3 | O1-N2-C4-C5 -41°; N2-C4-C5-C6 -79°; C4-C5-C6-O7 52°; C5-C6-O7-H14 179° | 0.59 |
| 4 | O1-N2-C4-C5 -88°; N2-C4-C5-C6 -177°; C4-C5-C6-O7 -59°; C5-C6-O7-H14 179° | 1.08 |
| 5 | O1-N2-C4-C5 -130°; N2-C4-C5-C6 75°; C4-C5-C6-O7 -64°; C5-C6-O7-H14 173° | 1.32 |